**Reaction enthalpies from bond strengths (calculated, gas phase, 298.15 K, bond dissociation enthalpies in kcal/mol, ±0.5 kcal/mol)**

N#CCO[SiH2]C1CC1 + C (methane) → COCC#N + [SiH3]C1CC1 (silylcyclopropane)
Broken: O-Si in N#CCO[SiH2]C1CC1 117.6, C-H in C (methane) 104.7
Formed: O-C in COCC#N 86.4, Si-H in [SiH3]C1CC1 (silylcyclopropane) 92.1
ΔH = 222.3 - 178.5 = 43.8 kcal/mol

N#CCO[SiH2]CF + Cl (hydrogen chloride) → FCCl + N#CCO[SiH3]
Broken: C-Si in N#CCO[SiH2]CF 85.6, Cl-H in Cl (hydrogen chloride) 103.0
Formed: C-Cl in FCCl 84.9, Si-H in N#CCO[SiH3] 93.1
ΔH = 188.6 - 178.0 = 10.6 kcal/mol